Calculated effects of one substituent (gas phase, 298.15 K, from a machine-learned potential, ±0.5 kcal/mol)

**Bond dissociation enthalpy**

substituent: molecule | product | bond dissociation enthalpy (kcal/mol)
methylthio: CSCS(=O)(=O)NCCN | CSCS(=O)(=O)[N]CCN + [H] | 100.7
dimethylamino: CN(C)CS(=O)(=O)NCCN | CN(C)CS(=O)(=O)[N]CCN + [H] | 101.1
cyclopropyl: NCCNS(=O)(=O)CC1CC1 | NCC[N]S(=O)(=O)CC1CC1 + [H] | 101.2
tert-butyl: CC(C)(C)CS(=O)(=O)NCCN | CC(C)(C)CS(=O)(=O)[N]CCN + [H] | 101.2
ethyl: CCCS(=O)(=O)NCCN | CCCS(=O)(=O)[N]CCN + [H] | 102.2
chloro: NCCNS(=O)(=O)CCl | NCC[N]S(=O)(=O)CCl + [H] | 102.8
formyl: NCCNS(=O)(=O)CC=O | NCC[N]S(=O)(=O)CC=O + [H] | 103.2
fluoro: NCCNS(=O)(=O)CF | NCC[N]S(=O)(=O)CF + [H] | 103.3
hydroxy: NCCNS(=O)(=O)CO | NCC[N]S(=O)(=O)CO + [H] | 104.0
trifluoromethyl: NCCNS(=O)(=O)CC(F)(F)F | NCC[N]S(=O)(=O)CC(F)(F)F + [H] | 104.1
bromo: NCCNS(=O)(=O)CBr | NCC[N]S(=O)(=O)CBr + [H] | 104.5
methoxycarbonyl: COC(=O)CS(=O)(=O)NCCN | COC(=O)CS(=O)(=O)[N]CCN + [H] | 104.9

dimethylamino: CN(C)CCCC(=O)N=[N+]=[N-] | [CH2]N(C)C + [CH2]CC(=O)N=[N+]=[N-] | 82.1
methylthio: CSCCCC(=O)N=[N+]=[N-] | [CH2]SC + [CH2]CC(=O)N=[N+]=[N-] | 83.0
isopropyl: CC(C)CCCC(=O)N=[N+]=[N-] | [CH2]C(C)C + [CH2]CC(=O)N=[N+]=[N-] | 89.1
chloro: [N-]=[N+]=NC(=O)CCCCl | [CH2]CC(=O)N=[N+]=[N-] + [CH2]Cl | 89.4
H: CCCC(=O)N=[N+]=[N-] | [CH3] + [CH2]CC(=O)N=[N+]=[N-] | 89.8
nitro: [N-]=[N+]=NC(=O)CCC[N+](=O)[O-] | [CH2]CC(=O)N=[N+]=[N-] + [CH2][N+](=O)[O-] | 91.1
methylsulfonyl: CS(=O)(=O)CCCC(=O)N=[N+]=[N-] | [CH2]S(C)(=O)=O + [CH2]CC(=O)N=[N+]=[N-] | 93.6

**Imine formation with methylamine with CN**

substituent: molecule | product | reaction enthalpy (kcal/mol)
cyano: Cc1ccc(CC(=O)CC#N)cc1 | CN=C(CC#N)Cc1ccc(C)cc1 + O | -1.4
carbamoyl: Cc1ccc(CC(=O)CC(N)=O)cc1 | CN=C(CC(N)=O)Cc1ccc(C)cc1 + O | -1.1
difluoromethyl: Cc1ccc(CC(=O)CC(F)F)cc1 | CN=C(Cc1ccc(C)cc1)CC(F)F + O | -1.0
H: CC(=O)Cc1ccc(C)cc1 | CN=C(C)Cc1ccc(C)cc1 + O | -0.7
silyl: Cc1ccc(CC(=O)C[SiH3])cc1 | CN=C(C[SiH3])Cc1ccc(C)cc1 + O | -0.7
cyclobutyl: Cc1ccc(CC(=O)CC2CCC2)cc1 | CN=C(Cc1ccc(C)cc1)CC1CCC1 + O | 0.8